Geometry and vibrations (calculated, isolated molecules, Å, at the energy minimum):

Cc1ccc(C[C@@H](O)S(=O)(=O)c2c(O)cncc2C#N)cn1, C14H13N3O4S:

Harmonic vibrations (cm^-1): 23, 45, 50, 60, 70, 90, 126, 135, 139, 151, 185, 188, 232, 254, 263, 290, 312, 324, 344, 383, 397, 422, 427, 436, 464, 473, 487, 499, 525, 550, 562, 582, 608, 618, 648, 668, 700, 713, 743, 752, 767, 813, 844, 861, 906, 918, 955, 956, 992, 1002, 1006, 1015, 1047, 1065, 1085, 1123, 1145, 1157, 1186, 1212, 1236, 1242, 1250, 1270, 1282, 1285, 1327, 1328, 1340, 1356, 1381, 1387, 1404, 1410, 1431, 1460, 1474, 1488, 1496, 1516, 1535, 1602, 1607, 1615, 1652, 2281, 3000, 3039, 3049, 3106, 3107, 3154, 3155, 3185, 3186, 3202, 3211, 3559, 3765
Zero-point energy: 163.5 kcal/mol
Entropy at 298.15 K (vibrations below 60 cm^-1 counted as 60): 601.4 J/(mol K)
Rotational constants (GHz): 0.419, 0.274, 0.251

35
C14H13N3O4S
H 0.243 2.499 -1.997
C -1.629 0.360 1.009
C 1.729 -0.220 -0.529
N -1.469 -3.299 -2.223
H -0.932 -3.394 1.084
H 1.433 1.497 -2.816
H -2.155 2.038 0.322
C -0.460 0.615 -2.689
C -1.466 -2.570 -1.323
H -1.230 0.191 3.104
C 1.069 1.884 0.358
H 1.693 -0.836 3.558
C -1.418 -1.727 -0.166
H 2.564 -1.538 0.943
C 1.151 1.036 -0.739
H 1.838 -0.915 -1.350
S -1.997 0.499 -1.725
H -0.646 -1.190 -3.386
C -1.117 -2.330 1.046
C -1.290 -0.360 2.174
O -1.894 1.654 1.179
N 1.455 1.562 1.597
H 0.652 2.878 0.241
H 2.217 0.832 3.851
O -2.866 -0.330 -2.503
O 0.034 -0.658 -2.955
C 0.629 1.483 -2.077
C -1.652 -0.335 -0.202
H 3.365 -0.380 3.251
O -2.388 1.850 -1.393
C 2.130 -0.567 0.747
C 1.963 0.343 1.797
N -1.037 -1.653 2.199
C 2.335 -0.029 3.200
H -0.856 1.109 -3.586

Cc1ccc(CCCc2cnncn2)c(OC(F)(F)F)c1, C14H14F3N3O:

Harmonic vibrations (cm^-1): 35, 42, 52, 60, 68, 74, 89, 91, 129, 156, 200, 222, 236, 265, 285, 330, 359, 364, 371, 419, 434, 455, 465, 498, 528, 530, 591, 598, 628, 651, 676, 697, 728, 743, 781, 792, 824, 839, 868, 880, 891, 898, 918, 964, 982, 985, 989, 1003, 1035, 1042, 1064, 1066, 1073, 1136, 1153, 1176, 1180, 1207, 1230, 1238, 1254, 1254, 1266, 1282, 1297, 1303, 1329, 1338, 1342, 1374, 1383, 1393, 1417, 1452, 1473, 1479, 1489, 1495, 1501, 1506, 1552, 1566, 1599, 1629, 1668, 3039, 3040, 3042, 3061, 3087, 3089, 3109, 3118, 3132, 3169, 3190, 3192, 3204, 3220
Zero-point energy: 168.1 kcal/mol
Entropy at 298.15 K (vibrations below 60 cm^-1 counted as 60): 586.6 J/(mol K)
Rotational constants (GHz): 0.388, 0.312, 0.287

35
C14H14F3N3O
C 1.332 0.648 2.426
H -0.810 0.985 -2.271
C 0.802 -2.152 0.090
C -0.850 0.589 1.120
H 1.921 1.234 1.722
N 1.616 -1.690 -1.991
C 1.599 -1.152 0.666
C -2.540 -1.061 -2.504
H 0.130 -2.750 0.690
H 2.545 -1.123 2.543
C -2.371 -0.948 0.011
H -0.204 2.149 2.439
H 0.820 -1.457 2.626
N 0.805 -2.407 -1.208
O 0.390 2.142 -0.107
H 1.704 0.879 3.425
C -2.006 -0.459 -1.237
N 2.423 -0.461 -0.108
F 1.285 2.098 -2.152
C 2.383 -0.778 -1.408
C -1.089 0.594 -1.305
C -1.796 -0.428 1.167
H -3.091 -1.751 0.081
C -0.540 1.104 -0.142
F 1.521 3.803 -0.864
H -2.072 -0.833 2.133
H -3.345 -1.761 -2.294
F -0.384 3.398 -1.779
C 1.573 -0.838 2.135
C -0.145 1.062 2.360
C 0.688 2.841 -1.217
H -2.918 -0.293 -3.178
H -1.747 -1.601 -3.022
H -0.671 0.647 3.221
H 3.039 -0.229 -2.069